Enthalpies of isomers, computed (isolated molecules, 298.15 K):

**C15H26N4O3 (±4 kJ/mol)**

| isomer | relative enthalpy (kJ/mol) |
| --- | --- |
| COC(=O)c1cn(C[C@@H](O)[C@@H](C)N2CCN(C(C)C)C2)cn1 | 0.0 |
| C=C[C@@]12CNCN[C@@H]1CCN[C@@H]2C(=O)O[C@H](N)[C@@H]1CC[C@H]1O | 81.1 |
| O=C(N[C@@H]1N[C@@H]2CCC[C@@H]2CO1)[C@H]1CCC[C@@H]2CNO[C@@H]2N1 | 102.1 |
| CC(=O)[C@@]12CCC[C@@]1(N(C)C)[C@H]1C[C@@H]([N+](=O)[O-])C[C@H]1[C@H]2NN | 416.5 |

**CH4O2Si (±0.6 kJ/mol)**

| isomer | relative enthalpy (kJ/mol) |
| --- | --- |
| [O-]/[O+]=C\[SiH3] | 0.0 |
| [O-]/[O+]=C/[SiH3] | 18.6 |

**C5H11BO4 (±1.9 kJ/mol)**

| isomer | relative enthalpy (kJ/mol) |
| --- | --- |
| COCCC(=O)CB(O)O | 0.0 |
| OCC/C=C(\O)CB(O)O | 9.1 |
| OCC[C@@H](O)/C=C\B(O)O | 47.0 |
| OCC/C=C\OCB(O)O | 77.2 |